Conformers (computed, gas phase, atoms numbered as in the SMILES, hydrogens last, from a machine-learned potential, ±0.004 eV)

C#Cc1cnc(C(C)C)cn1

conformer	shape	ΔE (eV)
1	N5-C6-C7-C8 61°	0.000
2	N5-C6-C7-C8 -117°	0.044

N#C/C=C(/O)CC(=O)O

conformer	shape	ΔE (eV)
1	C3-C4-O5-H11 163°; C3-C4-C6-C7 -144°; C4-C6-C7-O8 -32°; C6-C7-O9-H14 177°; hydrogen bond O5-H···O8 1.82 Å	0.000
2	C3-C4-O5-H11 167°; C3-C4-C6-C7 -126°; C4-C6-C7-O8 120°; C6-C7-O9-H14 178°	0.138
3	C3-C4-O5-H11 5°; C3-C4-C6-C7 -104°; C4-C6-C7-O8 8°; C6-C7-O9-H14 -178°	0.148
4	C3-C4-O5-H11 3°; C3-C4-C6-C7 -118°; C4-C6-C7-O8 -141°; C6-C7-O9-H14 178°	0.172
5	C3-C4-O5-H11 -163°; C3-C4-C6-C7 143°; C4-C6-C7-O8 33°; C6-C7-O9-H14 4°; hydrogen bond O5-H···O8 1.79 Å	0.188

CN(C)c1nncnc1C(=O)OCSc1csnn1

conformer	shape	ΔE (eV)
1	C1-N2-C4-N5 -4°; N8-C9-C10-O11 -59°; C9-C10-O12-C13 179°; C10-O12-C13-S14 -82°; O12-C13-S14-C15 -72°	0.000
2	C1-N2-C4-N5 -6°; N8-C9-C10-O11 137°; C9-C10-O12-C13 -179°; C10-O12-C13-S14 151°; O12-C13-S14-C15 -71°	0.005
3	C1-N2-C4-N5 -4°; N8-C9-C10-O11 -62°; C9-C10-O12-C13 174°; C10-O12-C13-S14 176°; O12-C13-S14-C15 61°	0.025
4	C1-N2-C4-N5 125°; N8-C9-C10-O11 -90°; C9-C10-O12-C13 -174°; C10-O12-C13-S14 101°; O12-C13-S14-C15 -71°	0.094
5	C1-N2-C4-N5 -12°; N8-C9-C10-O11 -102°; C9-C10-O12-C13 -172°; C10-O12-C13-S14 77°; O12-C13-S14-C15 67°	0.096

CC/C=C\CCO

conformer	shape	ΔE (eV)
1	C1-C2-C3-C4 123°; C3-C4-C5-C6 -103°; C4-C5-C6-O7 62°; C5-C6-O7-H19 -53°	0.000
2	C1-C2-C3-C4 -107°; C3-C4-C5-C6 -103°; C4-C5-C6-O7 63°; C5-C6-O7-H19 -52°	0.006
3	C1-C2-C3-C4 116°; C3-C4-C5-C6 -81°; C4-C5-C6-O7 -58°; C5-C6-O7-H19 62°	0.066
4	C1-C2-C3-C4 -110°; C3-C4-C5-C6 -105°; C4-C5-C6-O7 -175°; C5-C6-O7-H19 -178°	0.076
5	C1-C2-C3-C4 118°; C3-C4-C5-C6 -108°; C4-C5-C6-O7 -176°; C5-C6-O7-H19 -180°	0.077

c1ccc(S[C@H]2CC[C@H]3CCN[C@H]32)cc1

conformer	shape	ΔE (eV)
1	C3-C4-S5-C6 69°; C4-S5-C6-C7 170°	0.000
2	C3-C4-S5-C6 -24°; C4-S5-C6-C7 179°	0.017
3	C3-C4-S5-C6 -58°; C4-S5-C6-C7 -176°	0.021
4	C3-C4-S5-C6 -113°; C4-S5-C6-C7 83°	0.026

c1ccc(S[C@H]2CC[C@H]3CCN[C@@H]32)cc1

conformer	shape	ΔE (eV)
1	C3-C4-S5-C6 -69°; C4-S5-C6-C7 -170°	0.000
2	C3-C4-S5-C6 -87°; C4-S5-C6-C7 -61°	0.038
3	C3-C4-S5-C6 -116°; C4-S5-C6-C7 65°	0.053
4	C3-C4-S5-C6 -80°; C4-S5-C6-C7 -69°	0.069
5	C3-C4-S5-C6 -120°; C4-S5-C6-C7 160°	0.074